# Conformers of NCc1ccc2ccc([N+](=O)[O-])cc2n1, computed (isolated molecules, atoms numbered as in the SMILES, hydrogens last, ±0.1 kcal/mol)

| conformer | shape | ΔE (kcal/mol) |
| --- | --- | --- |
| 1 | H16-N1-C2-C3 58°; N1-C2-C3-C4 -179°; C8-C9-N10-O11 180° | 0.00 |
| 2 | H16-N1-C2-C3 -168°; N1-C2-C3-C4 40°; C8-C9-N10-O11 179° | 0.04 |
| 3 | H16-N1-C2-C3 55°; N1-C2-C3-C4 123°; C8-C9-N10-O11 -179° | 0.95 |